# Bond strengths of O=C(CCF)ON=CO, computed (gas phase, 298.15 K, ±0.5 kcal/mol)

bond	radicals formed	bond dissociation enthalpy (kcal/mol)
C-C	O=[C]ON=CO + [CH2]CF	92.9
C-C	[CH2]C(=O)ON=CO + [CH2]F	87.8
C-F	[CH2]CC(=O)ON=CO + fluorine atom, [F]	112.3
C-O	O=[C]CCF + [O]N=CO	82.5
N-O	[O]C(=O)CCF + [N]=CO	57.0
C-O	[CH]=NOC(=O)CCF + hydroxyl radical, [OH]	111.8
C-H	O=C([CH]CF)ON=CO + hydrogen atom, [H]	95.9
C-H	O=C(C[CH]F)ON=CO + hydrogen atom, [H]	100.4
C-H	O=C(CCF)ON=[C]O + hydrogen atom, [H]	112.6
O-H	[O]C=NOC(=O)CCF + hydrogen atom, [H]	92.6